## Tautomers (calculated, gas phase, 298.15 K, machine-learned potential, ±0.6 kcal/mol)

{"tautomer_a": "CCCNC(=O)C(N)Cc1ccccc1", "tautomer_b": "CCCNC(O)C(N)=Cc1ccccc1", "delta_h_a_to_b_kcal_per_mol": 24.8, "delta_g_a_to_b_kcal_per_mol": 24.2}
{"tautomer_a": "CCCNC(=O)C(N)Cc1ccccc1", "tautomer_b": "CCCNC(O)C(=N)Cc1ccccc1", "delta_h_a_to_b_kcal_per_mol": 25.5, "delta_g_a_to_b_kcal_per_mol": 25.3}
{"tautomer_a": "CCCNC(=O)C(N)Cc1ccccc1", "tautomer_b": "CCCN=C(O)C(N)Cc1ccccc1", "delta_h_a_to_b_kcal_per_mol": 14.9, "delta_g_a_to_b_kcal_per_mol": 14.6}
{"tautomer_a": "CCCNC(=O)C(N)Cc1ccccc1", "tautomer_b": "CCCNC(O)=C(N)Cc1ccccc1", "delta_h_a_to_b_kcal_per_mol": 26.3, "delta_g_a_to_b_kcal_per_mol": 25.6}
{"tautomer_a": "C#CCC(C)COC(C)=O", "tautomer_b": "C#CCC(C)COC(=C)O", "delta_h_a_to_b_kcal_per_mol": 25.8, "delta_g_a_to_b_kcal_per_mol": 26.1}
{"tautomer_a": "NC(=O)c1coc(Cc2ccccc2)n1", "tautomer_b": "N=C(O)c1coc(Cc2ccccc2)n1", "delta_h_a_to_b_kcal_per_mol": 12.4, "delta_g_a_to_b_kcal_per_mol": 12.8}
{"tautomer_a": "NC(=O)c1coc(Cc2ccccc2)n1", "tautomer_b": "N=C(O)C1=COC(=Cc2ccccc2)N1", "delta_h_a_to_b_kcal_per_mol": 34.0, "delta_g_a_to_b_kcal_per_mol": 34.4}
{"tautomer_a": "NC(=O)c1coc(Cc2ccccc2)n1", "tautomer_b": "NC(=O)C1=COC(=Cc2ccccc2)N1", "delta_h_a_to_b_kcal_per_mol": 22.1, "delta_g_a_to_b_kcal_per_mol": 22.1}
{"tautomer_a": "NNC(=S)NC(F)(F)F", "tautomer_b": "NNC(S)=NC(F)(F)F", "delta_h_a_to_b_kcal_per_mol": 6.3, "delta_g_a_to_b_kcal_per_mol": 6.2}
{"tautomer_a": "NNC(=S)NC(F)(F)F", "tautomer_b": "NN=C(S)NC(F)(F)F", "delta_h_a_to_b_kcal_per_mol": 7.5, "delta_g_a_to_b_kcal_per_mol": 7.7}
{"tautomer_a": "NC(=O)CC(CO)OC(F)(F)F", "tautomer_b": "N=C(O)CC(CO)OC(F)(F)F", "delta_h_a_to_b_kcal_per_mol": 12.3, "delta_g_a_to_b_kcal_per_mol": 12.3}
{"tautomer_a": "NC(=O)CC(CO)OC(F)(F)F", "tautomer_b": "NC(O)=CC(CO)OC(F)(F)F", "delta_h_a_to_b_kcal_per_mol": 21.5, "delta_g_a_to_b_kcal_per_mol": 21.7}
{"tautomer_a": "CC(=O)C(C)CCC1CC1", "tautomer_b": "CC(O)=C(C)CCC1CC1", "delta_h_a_to_b_kcal_per_mol": 9.8, "delta_g_a_to_b_kcal_per_mol": 10.4}
{"tautomer_a": "CC(=O)C(C)CCC1CC1", "tautomer_b": "C=C(O)C(C)CCC1CC1", "delta_h_a_to_b_kcal_per_mol": 11.6, "delta_g_a_to_b_kcal_per_mol": 12.6}